**Conformers of CCc1cnccc1C(N)=O, computed (isolated molecules, atoms numbered as in the SMILES, hydrogens last, ±0.1 kcal/mol)**

conformer,shape,relative energy (kcal/mol)
1,C1-C2-C3-C4 86°; C7-C8-C9-N10 41°; C8-C9-N10-H20 175°,0.00
2,C1-C2-C3-C4 -106°; C7-C8-C9-N10 42°; C8-C9-N10-H20 176°,0.23
3,C1-C2-C3-C4 11°; C7-C8-C9-N10 -42°; C8-C9-N10-H20 -175°,1.41
4,C1-C2-C3-C4 78°; C7-C8-C9-N10 -138°; C8-C9-N10-H20 15°,1.86
5,C1-C2-C3-C4 22°; C7-C8-C9-N10 131°; C8-C9-N10-H20 -13°,2.86